## Geometry and vibrations, calculated (gas phase, Å, at the energy minimum)

### O=CC/C=C\c1cccc(Cc2ccccc2)c1, C17H16O

Harmonic vibrations (cm^-1): 20, 25, 42, 47, 58, 97, 123, 151, 203, 214, 241, 299, 309, 346, 409, 419, 452, 468, 474, 530, 560, 618, 628, 644, 686, 712, 719, 729, 754, 774, 790, 830, 838, 860, 876, 905, 927, 938, 953, 972, 988, 990, 993, 1005, 1017, 1019, 1024, 1049, 1083, 1097, 1108, 1171, 1175, 1184, 1195, 1199, 1219, 1228, 1254, 1271, 1296, 1335, 1336, 1345, 1353, 1365, 1415, 1432, 1461, 1467, 1482, 1491, 1522, 1532, 1628, 1632, 1651, 1655, 1694, 1778, 2936, 3021, 3037, 3063, 3082, 3152, 3168, 3171, 3174, 3176, 3179, 3183, 3184, 3195, 3199, 3206
Zero-point energy: 175.7 kcal/mol
Entropy at 298.15 K (vibrations below 60 cm^-1 counted as 60): 534.8 J/(mol K)
Rotational constants (GHz): 0.562, 0.378, 0.263

34
O=CC/C=C\c1cccc(Cc2ccccc2)c1 C17H16O
O 0.737 2.605 1.725
C -0.039 1.753 2.081
C -1.420 1.550 1.508
C -1.856 2.579 0.513
C -1.896 2.420 -0.816
C -1.442 1.225 -1.547
C -2.218 0.682 -2.577
C -1.805 -0.470 -3.229
C -0.613 -1.095 -2.867
C 0.186 -0.556 -1.864
C 1.485 -1.207 -1.449
C 1.598 -1.354 0.048
C 0.715 -2.188 0.738
C 0.790 -2.315 2.119
C 1.750 -1.603 2.835
C 2.627 -0.764 2.160
C 2.549 -0.642 0.774
C -0.233 0.610 -1.224
H 0.241 1.032 2.870
H -1.429 0.542 1.082
H -2.109 1.524 2.358
H -2.198 3.522 0.921
H -2.313 3.223 -1.413
H -3.152 1.157 -2.848
H -2.415 -0.892 -4.015
H -0.302 -2.001 -3.371
H 1.559 -2.187 -1.925
H 2.326 -0.613 -1.814
H -0.038 -2.736 0.185
H 0.104 -2.971 2.637
H 1.812 -1.703 3.910
H 3.369 -0.200 2.707
H 3.231 0.018 0.254
H 0.399 1.056 -0.467

### ClC[N@@]1C[C@H]1Cc1ccccc1, C10H12ClN

Harmonic vibrations (cm^-1): 23, 37, 57, 86, 191, 229, 267, 321, 356, 410, 423, 476, 509, 601, 629, 710, 754, 775, 783, 826, 858, 876, 886, 931, 964, 986, 997, 1005, 1019, 1047, 1050, 1055, 1106, 1109, 1164, 1174, 1179, 1199, 1223, 1234, 1251, 1328, 1333, 1336, 1338, 1362, 1431, 1488, 1492, 1508, 1519, 1533, 1633, 1654, 3044, 3056, 3103, 3106, 3135, 3149, 3169, 3170, 3186, 3195, 3208, 3213
Zero-point energy: 125.0 kcal/mol
Entropy at 298.15 K (vibrations below 60 cm^-1 counted as 60): 441.3 J/(mol K)
Rotational constants (GHz): 2.043, 0.356, 0.332

24
ClC[N@@]1C[C@H]1Cc1ccccc1 C10H12ClN
Cl 3.113 2.022 2.196
C 1.449 2.590 1.887
N 0.505 1.604 2.332
C -0.777 1.621 1.611
C 0.178 0.504 1.420
C 0.876 0.291 0.095
C 0.105 -0.697 -0.739
C -0.845 -0.267 -1.664
C -1.584 -1.184 -2.403
C -1.385 -2.548 -2.222
C -0.441 -2.988 -1.300
C 0.298 -2.068 -0.566
H 1.403 2.825 0.823
H 1.311 3.496 2.469
H -1.656 1.509 2.229
H -0.871 2.322 0.789
H -0.021 -0.415 1.957
H 1.885 -0.082 0.278
H 0.967 1.229 -0.450
H -1.002 0.794 -1.812
H -2.313 -0.834 -3.122
H -1.956 -3.262 -2.798
H -0.276 -4.047 -1.157
H 1.037 -2.414 0.146

### CN(CCC(=O)O)C(=O)CP(C)C, C8H16NO3P

Harmonic vibrations (cm^-1): 32, 37, 46, 55, 71, 120, 141, 161, 177, 187, 199, 206, 220, 253, 280, 323, 372, 428, 476, 507, 541, 576, 620, 657, 665, 697, 730, 748, 784, 816, 820, 846, 900, 935, 951, 970, 972, 1057, 1067, 1114, 1151, 1161, 1185, 1209, 1248, 1268, 1315, 1318, 1335, 1362, 1405, 1425, 1433, 1462, 1464, 1466, 1469, 1471, 1476, 1479, 1495, 1507, 1532, 1697, 1809, 3025, 3029, 3041, 3057, 3059, 3076, 3112, 3114, 3117, 3118, 3120, 3126, 3136, 3137, 3157, 3772
Zero-point energy: 151.7 kcal/mol
Entropy at 298.15 K (vibrations below 60 cm^-1 counted as 60): 536.0 J/(mol K)
Rotational constants (GHz): 1.611, 0.308, 0.291

29
CN(CCC(=O)O)C(=O)CP(C)C C8H16NO3P
C 0.220 -1.064 -1.589
N 0.626 0.097 -0.811
C 1.677 0.977 -1.303
C 1.147 2.308 -1.810
C 0.305 2.165 -3.043
O 0.165 1.158 -3.691
O -0.293 3.325 -3.378
C 0.067 0.422 0.383
O 0.442 1.402 1.020
C -1.011 -0.483 0.925
P -0.270 -1.895 1.877
C 0.332 -0.971 3.340
C -1.828 -2.577 2.570
H 0.976 -1.251 -2.345
H -0.725 -0.898 -2.105
H 0.147 -1.943 -0.951
H 2.370 1.175 -0.486
H 2.204 0.454 -2.097
H 1.972 2.980 -2.054
H 0.566 2.800 -1.031
H -0.791 3.151 -4.186
H -1.633 0.119 1.587
H -1.632 -0.904 0.134
H 1.149 -0.314 3.046
H -0.458 -0.365 3.785
H 0.703 -1.680 4.079
H -2.429 -1.802 3.049
H -1.587 -3.342 3.307
H -2.412 -3.044 1.779

### N#C[C@@H](O)Cc1ccc(F)cc1, C9H8FNO

Harmonic vibrations (cm^-1): 44, 69, 85, 152, 192, 238, 307, 356, 375, 411, 427, 431, 466, 526, 580, 645, 666, 719, 762, 832, 836, 852, 886, 926, 963, 981, 1022, 1036, 1100, 1120, 1180, 1214, 1233, 1254, 1270, 1320, 1330, 1349, 1378, 1432, 1452, 1483, 1555, 1642, 1660, 2286, 3059, 3098, 3115, 3182, 3192, 3218, 3219, 3785
Zero-point energy: 95.7 kcal/mol
Entropy at 298.15 K (vibrations below 60 cm^-1 counted as 60): 427.1 J/(mol K)
Rotational constants (GHz): 1.835, 0.566, 0.497

20
N#C[C@@H](O)Cc1ccc(F)cc1 C9H8FNO
N 0.394 1.513 -3.030
C -0.146 0.568 -2.641
C -0.841 -0.622 -2.099
O 0.030 -1.722 -2.012
C -1.503 -0.284 -0.755
C -0.493 0.014 0.318
C 0.009 1.305 0.491
C 0.976 1.575 1.450
C 1.440 0.532 2.232
F 2.371 0.785 3.163
C 0.973 -0.761 2.091
C 0.000 -1.011 1.127
H -1.609 -0.906 -2.816
H 0.692 -1.525 -1.341
H -2.107 -1.146 -0.476
H -2.171 0.565 -0.901
H -0.355 2.110 -0.134
H 1.368 2.570 1.596
H 1.359 -1.545 2.724
H -0.387 -2.015 1.012

### O=Cc1ncnn1C(=O)O, C4H3N3O3

Harmonic vibrations (cm^-1): 61, 86, 152, 187, 257, 265, 405, 443, 620, 663, 688, 696, 728, 773, 829, 928, 978, 1012, 1101, 1195, 1227, 1279, 1322, 1348, 1419, 1422, 1482, 1554, 1763, 1889, 3066, 3278, 3624
Zero-point energy: 52.5 kcal/mol
Entropy at 298.15 K (vibrations below 60 cm^-1 counted as 60): 380.6 J/(mol K)
Rotational constants (GHz): 2.155, 1.286, 0.806

13
O=Cc1ncnn1C(=O)O C4H3N3O3
O -1.646 -2.285 1.509
C -1.184 -1.183 1.363
C -0.348 -0.863 0.164
N -0.017 -1.716 -0.781
C 0.730 -0.971 -1.634
N 0.885 0.289 -1.283
N 0.191 0.361 -0.121
C 0.114 1.610 0.571
O -0.483 1.730 1.595
O 0.768 2.567 -0.058
H -1.338 -0.366 2.074
H 1.167 -1.364 -2.535
H 1.160 2.190 -0.865